One bond to hydrogen stretched or pressed, calculated positions (pm) and forces (nN, ±0.014). Atoms in the order of the SMILES, hydrogens last

molecule             bond    relaxed length (pm)  length (pm)  force on H, away from its neighbour (nN)  energy above the relaxed shape (zJ)
C#C/C=C/C=C/C=C\CCl  C6–H15  108.4                99.7         6.117                                     24

C#C/C=C/C=C/C=C\CCl

atom  x (pm)  y (pm)  z (pm)  Fx (nN)  Fy (nN)  Fz (nN)
C1    -158.0  -499.1  -109.3  0.009    0.009    0.016
C2    -114.7  -388.2  -129.7  0.010    0.057    -0.006
C3    -64.0   -258.1  -156.2  -0.009   -0.048   0.031
C4    -47.4   -164.4  -60.6   0.003    0.047    0.027
C5    3.5     -32.3   -88.1   0.046    0.006    -0.206
C6    19.6    62.4    6.5     1.412    1.344    -5.462
C7    70.9    194.3   -23.6   0.023    -0.067   -0.205
C8    87.9    295.8   62.7    0.019    0.090    0.055
C9    55.1    292.8   207.6   0.000    -0.047   -0.017
Cl10  204.5   312.1   305.9   0.004    -0.005   0.005
H11   -196.0  -596.2  -89.9   -0.012   -0.038   -0.010
H12   -38.1   -235.2  -258.8  0.006    0.014    -0.023
H13   -73.5   -188.2  41.8    -0.001   -0.007   -0.002
H14   29.6    -9.4    -191.0  -0.011   -0.026   -0.005
H15   -4.6    40.0    100.6   -1.475   -1.333   5.785
H16   98.1    211.6   -127.1  0.003    0.017    0.007
H17   129.3   388.9   26.2    -0.007   -0.010   0.001
H18   9.3     199.8   239.1   -0.012   -0.023   0.002
H19   -9.3    375.6   235.7   -0.006   0.023    0.005